# Calculated vibrations of C=C[C@@H](CC#N)S/C=C/Br, C7H8BrNS (gas phase, harmonic)

Harmonic vibrations (cm^-1): 24, 47, 92, 100, 115, 135, 214, 238, 262, 281, 313, 373, 394, 517, 551, 603, 723, 732, 784, 838, 940, 941, 948, 958, 976, 1021, 1024, 1150, 1196, 1206, 1271, 1291, 1300, 1330, 1383, 1457, 1479, 1601, 1686, 2302, 3055, 3064, 3106, 3156, 3172, 3175, 3222, 3246
Zero-point energy: 82.9 kcal/mol
Entropy at 298.15 K (vibrations below 60 cm^-1 counted as 60): 461.0 J/(mol K)
Rotational constants (GHz): 1.107, 0.380, 0.335